Calculated reaction energies (isolated molecules, 298.15 K, from a machine-learned potential, ±0.9 kcal/mol)

| reaction | type | heat of reaction (kcal/mol) | ΔG (kcal/mol) | log10 K |
| --- | --- | --- | --- | --- |
| CC(=O)c1cccc(S(=O)(=O)NCCO)c1 + C = CCNS(=O)(=O)c1cccc(C(C)=O)c1 + CO | exchange of groups with methane | 6.3 | 3.9 | -2.8 |